Conformers, calculated (gas phase, atoms numbered as in the SMILES, hydrogens last, ±0.1 kcal/mol)

**CN(C)[C@H]1CCC[C@H](O)N1**

| conformer | shape | energy above the lowest (kcal/mol) |
| --- | --- | --- |
| 1 | C1-N2-C4-C5 -52°; C7-C8-O9-H25 61°; N2 on C4 equatorial; O9 on C8 axial | 0.00 |
| 2 | C1-N2-C4-C5 -54°; C7-C8-O9-H25 -52°; N2 on C4 equatorial; O9 on C8 axial | 0.18 |
| 3 | C1-N2-C4-C5 166°; C7-C8-O9-H25 60°; N2 on C4 equatorial; O9 on C8 axial | 0.81 |
| 4 | C1-N2-C4-C5 166°; C7-C8-O9-H25 -170°; N2 on C4 equatorial; O9 on C8 axial | 1.39 |
| 5 | C1-N2-C4-C5 62°; C7-C8-O9-H25 -53°; N2 on C4 equatorial; O9 on C8 axial | 3.42 |

**CN(C)[C@H]1CCC[C@@H](O)N1**

| conformer | shape | energy above the lowest (kcal/mol) |
| --- | --- | --- |
| 1 | C1-N2-C4-C5 -53°; C7-C8-O9-H25 69°; N2 on C4 equatorial; O9 on C8 equatorial | 0.00 |
| 2 | C1-N2-C4-C5 167°; C7-C8-O9-H25 172°; N2 on C4 equatorial; O9 on C8 equatorial | 1.09 |
| 3 | C1-N2-C4-C5 -54°; C7-C8-O9-H25 -70°; N2 on C4 equatorial; O9 on C8 equatorial | 2.87 |
| 4 | C1-N2-C4-C5 -176°; C7-C8-O9-H25 68°; N2 on C4 equatorial; O9 on C8 equatorial | 3.02 |
| 5 | C1-N2-C4-C5 51°; C7-C8-O9-H25 -42°; N2 on C4 equatorial; O9 on C8 equatorial | 3.99 |

**CN(C)[C@H]1CCC[C@H](S)N1**

| conformer | shape | energy above the lowest (kcal/mol) |
| --- | --- | --- |
| 1 | C1-N2-C4-C5 -52°; C7-C8-S9-H25 -56°; N2 on C4 equatorial; S9 on C8 axial | 0.00 |
| 2 | C1-N2-C4-C5 -52°; C7-C8-S9-H25 66°; N2 on C4 equatorial; S9 on C8 axial | 0.48 |
| 3 | C1-N2-C4-C5 165°; C7-C8-S9-H25 -55°; N2 on C4 equatorial; S9 on C8 axial | 0.75 |
| 4 | C1-N2-C4-C5 61°; C7-C8-S9-H25 -58°; N2 on C4 equatorial; S9 on C8 axial | 3.36 |
| 5 | C1-N2-C4-C5 174°; C7-C8-S9-H25 178° | 6.27 |